Distorted molecules: calculated positions (Å) and forces (eV/Å, ±0.009); atoms in the order of the SMILES, hydrogens last

# [N-]=[N+]=NC(=O)c1ccc(C=O)cc1

Energy above the relaxed shape: 0.918 eV

atom,x (Å),y (Å),z (Å),Fx (eV/Å),Fy (eV/Å),Fz (eV/Å)
N1,2.555,-0.864,4.585,1.998,-0.317,5.523
N2,2.250,-0.623,3.567,-0.774,-0.454,0.174
N3,1.895,-0.632,2.454,-2.448,1.104,-6.823
C4,0.531,-0.048,2.201,3.476,-1.326,-0.624
O5,-0.092,0.306,3.118,-2.255,1.143,2.480
C6,0.135,0.033,0.808,-0.720,0.264,-1.153
C7,0.918,-0.392,-0.245,2.918,-1.489,2.511
C8,0.537,-0.369,-1.530,-1.641,0.824,-0.559
C9,-0.719,0.165,-1.803,-0.627,0.379,-0.626
C10,-1.211,0.258,-3.202,0.600,0.275,-0.663
O11,-0.570,-0.053,-4.185,0.103,-0.256,0.440
C12,-1.531,0.687,-0.779,-1.650,0.059,-2.048
C13,-1.111,0.584,0.498,0.029,0.321,2.622
H14,1.894,-0.848,0.042,-0.760,0.501,-0.419
H15,1.175,-0.708,-2.285,0.603,-0.461,-1.113
H16,-2.179,0.726,-3.373,-0.542,0.068,0.374
H17,-2.563,1.107,-1.030,1.663,-0.591,0.345
H18,-1.705,0.926,1.350,0.030,-0.044,-0.442

Bond to hydrogen, length, relaxed length, force on H away from its neighbour:
C7–H14 1.115 1.079 -0.978
C8–H15 1.045 1.081 1.322
C10–H16 1.089 1.105 0.452
C12–H17 1.142 1.083 -1.796
C13–H18 1.093 1.080 -0.374

# CN(C)[C@H]1CCC=C[C@@H]1N

Energy above the relaxed shape: 4.740 eV

atom,x (Å),y (Å),z (Å),Fx (eV/Å),Fy (eV/Å),Fz (eV/Å)
C1,-0.305,1.624,1.673,0.704,3.929,-3.178
N2,0.653,0.840,0.989,5.800,2.708,3.913
C3,1.601,0.319,2.045,0.157,-3.876,-1.082
C4,0.350,-0.073,0.055,-4.401,-2.598,-2.551
C5,-0.953,-0.991,0.551,3.219,1.597,-7.606
C6,-1.038,-1.969,-0.632,-1.793,-6.685,3.710
C7,-0.997,-1.498,-2.019,-2.439,-3.763,-1.373
C8,-0.666,-0.297,-2.307,1.563,2.757,-1.064
C9,-0.107,0.651,-1.316,2.421,-4.023,1.640
N10,0.971,1.312,-1.859,5.890,4.568,0.730
H11,0.132,2.466,2.272,0.006,-0.968,-0.562
H12,-0.965,2.133,0.923,0.278,-0.510,0.709
H13,-0.827,1.025,2.260,-2.923,-2.381,3.001
H14,0.975,-0.515,2.715,1.622,2.108,-1.103
H15,2.450,-0.364,1.492,-2.024,1.737,1.291
H16,2.159,1.031,2.691,-0.978,-0.132,-0.600
H17,1.212,-0.787,-0.190,-1.165,1.099,0.380
H18,-0.682,-1.321,1.427,0.742,-2.436,4.559
H19,-1.853,-0.493,0.477,-1.634,1.678,0.541
H20,-2.146,-2.577,-0.320,2.778,1.402,-1.604
H21,-0.267,-3.007,-0.421,-1.852,3.061,-0.816
H22,-1.444,-2.145,-2.907,1.123,0.988,2.237
H23,-0.612,0.066,-3.325,-0.306,-0.017,-0.115
H24,-0.789,1.373,-1.177,-2.786,2.488,1.306
H25,1.636,1.881,-1.064,-3.021,-1.819,-2.285
H26,1.761,0.844,-2.304,-0.982,-0.908,-0.077

Bond to hydrogen, length, relaxed length, force on H away from its neighbour:
C1–H11 1.122 1.089 -1.024
C1–H12 1.121 1.088 -0.869
C1–H13 0.988 1.100 4.772
C3–H14 1.239 1.100 -2.834
C3–H15 1.222 1.088 -2.961
C3–H16 1.112 1.090 -0.924
C4–H17 1.146 1.096 -1.643
C5–H18 0.975 1.090 5.129
C5–H19 1.031 1.093 2.198
C6–H20 1.302 1.092 -3.404
C6–H21 1.310 1.094 -3.647
C7–H22 1.186 1.083 -2.637
C8–H23 1.082 1.083 0.087
C9–H24 1.003 1.095 3.867
N10–H25 1.182 1.013 -4.111
N10–H26 1.020 1.015 -0.310

# C=CC/C=C\C(=O)CC(C)=O

Energy above the relaxed shape: 8.367 eV

atom,x (Å),y (Å),z (Å),Fx (eV/Å),Fy (eV/Å),Fz (eV/Å)
C1,1.964,-3.400,-0.953,5.540,2.139,6.851
C2,1.412,-2.190,-0.739,7.042,-2.081,3.660
C3,0.528,-1.798,-1.650,-10.237,0.474,-2.554
C4,-0.928,-1.577,-0.794,2.937,5.398,2.130
C5,-1.075,-0.200,-0.145,-5.049,-12.356,-2.123
C6,-0.369,0.921,-0.466,-11.282,-0.737,3.564
O7,0.713,0.941,-0.616,15.711,0.604,-3.513
C8,-1.125,2.002,-0.045,-3.235,9.161,-0.868
C9,-1.253,2.233,1.522,7.192,2.118,-5.186
C10,-0.085,2.904,2.169,3.980,4.175,-9.057
O11,-2.097,1.797,2.121,-6.711,-3.005,4.373
H12,1.701,-4.224,-1.414,-1.831,-3.321,-3.030
H13,3.008,-3.770,-0.157,-3.238,1.319,-2.308
H14,2.003,-1.482,-0.024,-1.619,-1.160,-1.413
H15,0.594,-0.773,-1.996,0.484,-0.463,-1.076
H16,0.043,-2.703,-2.251,2.001,2.199,0.076
H17,-1.536,-2.388,-0.375,0.199,0.178,-0.556
H18,-2.125,-0.396,0.268,1.507,1.949,0.099
H19,-0.550,2.962,-0.500,-1.245,-1.709,1.218
H20,-2.215,2.149,-0.444,1.934,-0.892,0.629
H21,-0.039,2.866,3.097,-0.445,-0.385,8.523
H22,0.140,4.148,1.864,-1.350,-3.438,0.683
H23,1.006,2.586,1.861,-2.283,-0.167,-0.124

Bond to hydrogen, length, relaxed length, force on H away from its neighbour:
C1–H12 0.980 1.083 4.708
C1–H13 1.364 1.080 -4.183
C2–H14 1.167 1.084 -2.389
C3–H15 1.084 1.088 -0.065
C3–H16 1.190 1.091 -2.527
C4–H17 1.097 1.084 -0.454
C5–H18 1.145 1.083 -1.680
C8–H19 1.208 1.088 -2.410
C8–H20 1.170 1.087 -2.128
C10–H21 0.930 1.085 8.499
C10–H22 1.300 1.091 -3.683
C10–H23 1.177 1.091 -2.038